Reaction energies, computed (gas phase, 298.15 K, ±0.4 to 1 kcal/mol)

reaction: type, heat of reaction (kcal/mol), ΔG (kcal/mol)
c1cc2c(c(Nc3csnn3)c1)CCCC2 + ClCl -> Clc1ccc2c(c1Nc1csnn1)CCCC2 + Cl: chlorination of the aromatic ring, -29.2, -28.4
c1cc2c(c(Nc3csnn3)c1)CCCC2 + ClCl -> Clc1cc2c(c(Nc3csnn3)c1)CCCC2 + Cl: chlorination of the aromatic ring, -29.7, -29.2
c1cc2c(c(Nc3csnn3)c1)CCCC2 + ClCl -> ClC1CCCc2cccc(Nc3csnn3)c21 + Cl: chlorination of a saturated carbon, -32.4, -31.3
c1cc2c(c(Nc3csnn3)c1)CCCC2 + ClCl -> ClC1CCc2c(cccc2Nc2csnn2)C1 + Cl: chlorination of a saturated carbon, -31.9, -30.8
NC(=O)CC=CCCl + C=CC=C -> NC(=O)CC1CC=CCC1CCl: Diels-Alder reaction with 1,3-butadiene, -40.6, -25.1
NC(=O)CC=CCCl + O -> NC(=O)CCC(O)CCl: addition of water to the C=C bond, -12.9, -0.6
NC(=O)CC=CCCl + BrBr -> NC(=O)CC(Br)C(Br)CCl: addition of bromine to the C=C bond, -28.5, -16.3
NC(=O)CC=CCCl + O -> N + O=C(O)CC=CCCl: hydrolysis of the C(=O)-N bond, 1.6, 1.6
COc1ccc(CSC(C)=O)cc1 + ClCl -> COc1ccc(CSC(C)=O)cc1Cl + Cl: chlorination of the aromatic ring, -27.9, -27.1
COc1ccc(CSC(C)=O)cc1 + ClCl -> COc1ccc(CSC(C)=O)c(Cl)c1 + Cl: chlorination of the aromatic ring, -30.4, -29.5
COc1ccc(CSC(C)=O)cc1 + O[N+](=O)[O-] -> COc1ccc(CSC(C)=O)c([N+](=O)[O-])c1 + O: nitration of the aromatic ring with nitric acid, -29.0, -27.0
COc1ccc(CSC(C)=O)cc1 + ClCl -> COc1ccc(CSC(=O)CCl)cc1 + Cl: chlorination of a saturated carbon, -22.3, -21.4
c1noc2c1SCNC2 + ClCl -> Clc1noc2c1SCNC2 + Cl: chlorination of the aromatic ring, -26.5, -26.1
c1noc2c1SCNC2 + O[N+](=O)[O-] -> O=[N+]([O-])c1noc2c1SCNC2 + O: nitration of the aromatic ring with nitric acid, -21.7, -20.3
c1noc2c1SCNC2 + ClCl -> ClC1NCSc2cnoc21 + Cl: chlorination of a saturated carbon, -29.7, -29.1
c1noc2c1SCNC2 + ClCl -> ClC1NCc2oncc2S1 + Cl: chlorination of a saturated carbon, -28.1, -27.4
Cc1cccc(S(=O)(=O)NCF)c1 + ClCl -> O=S(=O)(NCF)c1cccc(CCl)c1 + Cl: chlorination of a saturated carbon, -26.3, -25.2
Cc1cccc(S(=O)(=O)NCF)c1 + ClCl -> Cc1cccc(S(=O)(=O)NC(F)Cl)c1 + Cl: chlorination of a saturated carbon, -28.0, -27.2
Cc1cccc(S(=O)(=O)NCF)c1 + O[N+](=O)[O-] -> Cc1cc([N+](=O)[O-])cc(S(=O)(=O)NCF)c1 + O: nitration of the aromatic ring with nitric acid, -28.8, -27.2
Cc1cccc(S(=O)(=O)NCF)c1 + ClCl -> Cc1ccc(Cl)c(S(=O)(=O)NCF)c1 + Cl: chlorination of the aromatic ring, -26.8, -25.9
NCCPCO + C -> CCN + CPCO: exchange of groups with methane, 5.3, 2.3
NCCPCO + ClCl -> NCC(Cl)PCO + Cl: chlorination of a saturated carbon, -28.1, -27.5
NCCPCO -> NCCPC=O + [H][H]: loss of hydrogen from the alcohol, 19.9, 10.9
NCCPCO + ClCl -> NC(Cl)CPCO + Cl: chlorination of a saturated carbon, -31.9, -32.2
FC(F)(F)n1ncc(C#Cc2nnon2)n1 + [H][H] -> FC(F)(F)n1ncc(C=Cc2nnon2)n1: hydrogenation of the C#C bond to C=C, -49.4, -40.3
FC(F)(F)n1ncc(C#Cc2nnon2)n1 + O[N+](=O)[O-] -> O=[N+]([O-])c1nn(C(F)(F)F)nc1C#Cc1nnon1 + O: nitration of the aromatic ring with nitric acid, -17.5, -15.9
FC(F)(F)n1ncc(C#Cc2nnon2)n1 + C -> C#Cc1cnn(C(F)(F)F)n1 + Cc1nnon1: exchange of groups with methane, -0.7, -3.0
CSc1cccc(C(=O)CCc2ccccc2)c1 + [H][H] -> CSc1cccc(C(O)CCc2ccccc2)c1: hydrogenation of the C=O bond, -13.4, -4.7
CSc1cccc(C(=O)CCc2ccccc2)c1 + C -> CCc1ccccc1 + CSc1cccc(C(C)=O)c1: exchange of groups with methane, 2.6, -1.3
CSc1cccc(C(=O)CCc2ccccc2)c1 + ClCl -> CSc1cccc(C(=O)C(Cl)Cc2ccccc2)c1 + Cl: chlorination of a saturated carbon, -28.3, -27.7
CSc1cccc(C(=O)CCc2ccccc2)c1 + OO -> CS(=O)c1cccc(C(=O)CCc2ccccc2)c1 + O: oxidation of the sulfur atom with hydrogen peroxide, -51.5, -50.1
COC(=O)C(NC(=O)c1ccccc1)C(C)=O + ClCl -> COC(=O)C(Cl)(NC(=O)c1ccccc1)C(C)=O + Cl: chlorination of a saturated carbon, -25.0, -23.8
COC(=O)C(NC(=O)c1ccccc1)C(C)=O + CN -> CN=C(C)C(NC(=O)c1ccccc1)C(=O)OC + O: imine formation with methylamine, -2.2, -1.0
COC(=O)C(NC(=O)c1ccccc1)C(C)=O + C -> COC(=O)C(NC=O)C(C)=O + Cc1ccccc1: exchange of groups with methane, 9.3, 5.9
COC(=O)C(NC(=O)c1ccccc1)C(C)=O + ClCl -> COC(=O)C(NC(=O)c1cccc(Cl)c1)C(C)=O + Cl: chlorination of the aromatic ring, -28.8, -28.1
CC(=O)Oc1ccc(OC(C)=O)o1 + C -> CC + CC(=O)Oc1ccc(OC=O)o1: exchange of groups with methane, 10.4, 9.8
CC(=O)Oc1ccc(OC(C)=O)o1 + O -> CC(=O)O + CC(=O)Oc1ccc(O)o1: hydrolysis of the C(=O)-O bond, -2.3, -4.9
CC(=O)Oc1ccc(OC(C)=O)o1 + O[N+](=O)[O-] -> CC(=O)Oc1cc([N+](=O)[O-])c(OC(C)=O)o1 + O: nitration of the aromatic ring with nitric acid, -26.9, -25.5
CC(=O)Oc1ccc(OC(C)=O)o1 + ClCl -> CC(=O)Oc1cc(Cl)c(OC(C)=O)o1 + Cl: chlorination of the aromatic ring, -25.5, -25.5
NCC(=O)NCC(F)F + O -> NCC(=O)O + NCC(F)F: hydrolysis of the C(=O)-N bond, 6.9, 5.3
NCC(=O)NCC(F)F + ClCl -> NCC(=O)NC(Cl)C(F)F + Cl: chlorination of a saturated carbon, -26.9, -26.1
NCC(=O)NCC(F)F + C -> CC(=O)NCC(F)F + CN: exchange of groups with methane, 6.3, 3.5
NCC(=O)NCC(F)F + ClCl -> NC(Cl)C(=O)NCC(F)F + Cl: chlorination of a saturated carbon, -30.7, -29.9
c1ncc2c(n1)COCC2 + ClCl -> Clc1ncnc2c1CCOC2 + Cl: chlorination of the aromatic ring, -31.7, -31.2
c1ncc2c(n1)COCC2 + ClCl -> Clc1ncc2c(n1)COCC2 + Cl: chlorination of the aromatic ring, -29.8, -29.4
c1ncc2c(n1)COCC2 + ClCl -> ClC1OCCc2cncnc21 + Cl: chlorination of a saturated carbon, -31.6, -31.0
c1ncc2c(n1)COCC2 + O[N+](=O)[O-] -> O=[N+]([O-])c1ncnc2c1CCOC2 + O: nitration of the aromatic ring with nitric acid, -26.3, -25.0